Calculated positions (Å), a relaxed molecule. Atoms in the order of the SMILES, hydrogens last

# COc1ccc([C@H](N)CCF)cc1

Aromatic bonds: C3:C4, C3:C13, C4:C5, C5:C6, C6:C12, C12:C13

Angles: C1–O2–C3 117°, O2–C3–C4 116°, O2–C3–C13 124°, C4–C3–C13 120°, C3–C4–C5 120°, C4–C5–C6 121°, C5–C6–C7 121°, C5–C6–C12 118°, C7–C6–C12 121°, C6–C7–N8 110°, C6–C7–C9 112°, N8–C7–C9 108°, C7–C9–C10 114°, C9–C10–F11 110°, C6–C12–C13 121°, C3–C13–C12 120°

atom  x (Å)   y (Å)   z (Å)
C1    -3.630  -0.430  -2.526
O2    -3.027  -1.264  -1.557
C3    -1.989  -0.736  -0.852
C4    -1.399  -1.582  0.087
C5    -0.337  -1.132  0.853
C6    0.165   0.163   0.701
C7    1.359   0.622   1.502
N8    1.161   2.004   1.945
C9    2.642   0.581   0.671
C10   2.999   -0.797  0.177
F11   3.225   -1.645  1.261
C12   -0.434  0.996   -0.237
C13   -1.508  0.560   -1.012
H14   -4.071  0.456   -2.065
H15   -2.910  -0.122  -3.285
H16   -4.412  -1.024  -2.987
H17   -1.791  -2.582  0.202
H18   0.117   -1.797  1.577
H19   1.481   -0.075  2.339
H20   0.336   2.065   2.526
H21   1.945   2.301   2.511
H22   2.520   1.241   -0.191
H23   3.471   0.969   1.267
H24   3.912   -0.781  -0.417
H25   2.192   -1.233  -0.411
H26   -0.066  2.006   -0.353
H27   -1.952  1.237   -1.725